**Deprotonation enthalpies (computed, isolated molecules, 298.15 K, machine-learned potential, ±0.5 kcal/mol)**

CC(=O)C#CCCC(=O)Sc1n[nH]nc1C#N

{"ion_formed": "CC(=O)C#CCCC(=O)Sc1n[n-]nc1C#N", "atom": "N", "deprotonation_enthalpy_kcal_per_mol": 315.1}
{"ion_formed": "CC(=O)C#CC[CH-]C(=O)Sc1n[nH]nc1C#N", "atom": "C", "deprotonation_enthalpy_kcal_per_mol": 340.0}

CC(O)(C#N)CN

{"ion_formed": "CC([O-])(C#N)CN", "atom": "O", "deprotonation_enthalpy_kcal_per_mol": 353.3}

C=CN(C)CS(C)=O

{"ion_formed": "C=CN(C)[CH-]S(C)=O", "atom": "C", "deprotonation_enthalpy_kcal_per_mol": 367.9}
{"ion_formed": "C=CN(C)CS([CH2-])=O", "atom": "C", "deprotonation_enthalpy_kcal_per_mol": 369.1}

CSC1CCCC(OC(C)=O)O1

{"ion_formed": "[CH2-]C(=O)OC1CCCC(SC)O1", "atom": "C", "deprotonation_enthalpy_kcal_per_mol": 365.2}

C=CC1CC(C(F)(F)F)OC1=O

{"ion_formed": "C=C[C-]1CC(C(F)(F)F)OC1=O", "atom": "C", "deprotonation_enthalpy_kcal_per_mol": 341.7}

NC(=O)N1CCC([N+](=O)[O-])C1

{"ion_formed": "NC(=O)N1CC[C-]([N+](=O)[O-])C1", "atom": "C", "deprotonation_enthalpy_kcal_per_mol": 345.8}
{"ion_formed": "[NH-]C(=O)N1CCC([N+](=O)[O-])C1", "atom": "N", "deprotonation_enthalpy_kcal_per_mol": 351.3}

C[Si](C)(C)N(CC(=O)O)C(=O)O

{"ion_formed": "C[Si](C)(C)N(CC(=O)O)C(=O)[O-]", "atom": "O", "deprotonation_enthalpy_kcal_per_mol": 321.8}
{"ion_formed": "C[Si](C)(C)N([CH-]C(=O)O)C(=O)O", "atom": "C", "deprotonation_enthalpy_kcal_per_mol": 347.6}

CC(C#N)c1ccc(N)cc1

{"ion_formed": "C[C-](C#N)c1ccc(N)cc1", "atom": "C", "deprotonation_enthalpy_kcal_per_mol": 357.7}
{"ion_formed": "CC(C#N)c1ccc([NH-])cc1", "atom": "N", "deprotonation_enthalpy_kcal_per_mol": 359.8}